**Computed bond dissociation enthalpy by substituent (isolated molecules, 298.15 K, from a machine-learned potential, ±2 kJ/mol)**

substituent: molecule | product | bond dissociation enthalpy (kJ/mol)
aminomethyl: NCCNC(=O)c1cccc(Cl)c1 | NCCNC(=O)c1cc[c]c(Cl)c1 + [H] | 479.3
cyclopropyl: O=C(NCC1CC1)c1cccc(Cl)c1 | O=C(NCC1CC1)c1cc[c]c(Cl)c1 + [H] | 479.5
ethyl: CCCNC(=O)c1cccc(Cl)c1 | CCCNC(=O)c1cc[c]c(Cl)c1 + [H] | 479.6
acetamido: CC(=O)NCNC(=O)c1cccc(Cl)c1 | CC(=O)NCNC(=O)c1cc[c]c(Cl)c1 + [H] | 479.6
methyl: CCNC(=O)c1cccc(Cl)c1 | CCNC(=O)c1cc[c]c(Cl)c1 + [H] | 479.6
vinyl: C=CCNC(=O)c1cccc(Cl)c1 | C=CCNC(=O)c1cc[c]c(Cl)c1 + [H] | 479.7
dimethylamino: CN(C)CNC(=O)c1cccc(Cl)c1 | CN(C)CNC(=O)c1cc[c]c(Cl)c1 + [H] | 479.7
formyl: O=CCNC(=O)c1cccc(Cl)c1 | O=CCNC(=O)c1cc[c]c(Cl)c1 + [H] | 479.7
methoxycarbonyl: COC(=O)CNC(=O)c1cccc(Cl)c1 | COC(=O)CNC(=O)c1cc[c]c(Cl)c1 + [H] | 479.8
H: CNC(=O)c1cccc(Cl)c1 | CNC(=O)c1cc[c]c(Cl)c1 + [H] | 479.8
ethynyl: C#CCNC(=O)c1cccc(Cl)c1 | C#CCNC(=O)c1cc[c]c(Cl)c1 + [H] | 479.8
carboxy: O=C(O)CNC(=O)c1cccc(Cl)c1 | O=C(O)CNC(=O)c1cc[c]c(Cl)c1 + [H] | 479.9
methoxy: COCNC(=O)c1cccc(Cl)c1 | COCNC(=O)c1cc[c]c(Cl)c1 + [H] | 480.0
hydroxymethyl: O=C(NCCO)c1cccc(Cl)c1 | O=C(NCCO)c1cc[c]c(Cl)c1 + [H] | 480.0
methylthio: CSCNC(=O)c1cccc(Cl)c1 | CSCNC(=O)c1cc[c]c(Cl)c1 + [H] | 480.1
fluoro: O=C(NCF)c1cccc(Cl)c1 | O=C(NCF)c1cc[c]c(Cl)c1 + [H] | 480.2
carbamoyl: NC(=O)CNC(=O)c1cccc(Cl)c1 | NC(=O)CNC(=O)c1cc[c]c(Cl)c1 + [H] | 480.2
chloro: O=C(NCCl)c1cccc(Cl)c1 | O=C(NCCl)c1cc[c]c(Cl)c1 + [H] | 480.2
nitro: O=C(NC[N+](=O)[O-])c1cccc(Cl)c1 | O=C(NC[N+](=O)[O-])c1cc[c]c(Cl)c1 + [H] | 480.3
methylsulfonyl: CS(=O)(=O)CNC(=O)c1cccc(Cl)c1 | CS(=O)(=O)CNC(=O)c1cc[c]c(Cl)c1 + [H] | 480.5